# Calculated reaction enthalpies from bond strengths (isolated molecules, 298.15 K, bond dissociation enthalpies in kJ/mol, ±1.9 kJ/mol)

OCCNCS + CCl → CCO + SCNCCl; broken C-C in OCCNCS 339.4, C-Cl in CCl 349.7; formed C-C in CCO 363.9, C-Cl in SCNCCl 335.5; ΔH 689.1 - 699.4 = -10.3 kJ/mol

OCNCBr + O → OO + CNCBr; broken O-C in OCNCBr 391.0, O-H in O 496.4; formed O-O in OO 209.5, C-H in CNCBr 395.7; ΔH 887.4 - 605.2 = 282.2 kJ/mol

OCNCC1CC1 + OO → OC1CC1 + OCNCO; broken C-C in OCNCC1CC1 380.7, O-O in OO 209.5; formed C-O in OC1CC1 429.6, C-O in OCNCO 388.7; ΔH 590.2 - 818.3 = -228.1 kJ/mol

OCNCCl + C → CCNCO + Cl; broken C-Cl in OCNCCl 342.5, C-H in C 438.0; formed C-C in CCNCO 342.8, Cl-H in Cl 431.1; ΔH 780.5 - 773.9 = 6.6 kJ/mol

C=CCNOC(C)=O + O → CC(=O)OO + C=CCN; broken O-N in C=CCNOC(C)=O 240.5, O-H in O 496.4; formed O-O in CC(=O)OO 191.6, N-H in C=CCN 420.2; ΔH 736.9 - 611.8 = 125.1 kJ/mol